## Conformers of C#CO[C@](F)(CC)N1C[C@H](OCC(F)F)C[C@@H]1F, calculated (isolated molecules, atoms numbered as in the SMILES, hydrogens last, ±0.4 kJ/mol)

conformer: shape | ΔE (kJ/mol)
1: C2-O3-C4-F5 -176°; O3-C4-C6-C7 53°; O3-C4-N8-C9 -55°; C9-C10-O11-C12 -62°; C10-O11-C12-C13 165° | 0.0
2: C2-O3-C4-F5 60°; O3-C4-C6-C7 -56°; O3-C4-N8-C9 -55°; C9-C10-O11-C12 -63°; C10-O11-C12-C13 165° | 1.6
3: C2-O3-C4-F5 64°; O3-C4-C6-C7 -179°; O3-C4-N8-C9 68°; C9-C10-O11-C12 168°; C10-O11-C12-C13 -173° | 4.4
4: C2-O3-C4-F5 -158°; O3-C4-C6-C7 -61°; O3-C4-N8-C9 -59°; C9-C10-O11-C12 100°; C10-O11-C12-C13 -79° | 4.6
5: C2-O3-C4-F5 177°; O3-C4-C6-C7 55°; O3-C4-N8-C9 94°; C9-C10-O11-C12 167°; C10-O11-C12-C13 174° | 9.5